Calculated positions (nm), relaxed molecules. Atoms in the order of the SMILES, hydrogens last

atom x y z
C1 -0.2808 -0.0692 0.1921
C2 -0.2272 -0.0621 0.0706
C3 -0.1297 0.0438 0.0311
C4 -0.1723 0.1203 -0.0926
O5 -0.0792 0.2202 -0.1273
O6 -0.0033 -0.0180 -0.0064
C7 0.0836 -0.0380 0.0925
O8 0.0663 -0.0118 0.2084
C9 0.2126 -0.1028 0.0457
O10 0.2250 -0.1155 -0.0955
C11 0.2872 -0.0140 -0.1568
F12 0.4151 -0.0028 -0.1199
F13 0.2825 -0.0347 -0.2867
F14 0.2303 0.1049 -0.1306
H15 -0.2532 0.0012 0.2693
H16 -0.3528 -0.1458 0.2173
H17 -0.2537 -0.1340 -0.0061
H18 -0.1107 0.1123 0.1135
H19 -0.1881 0.0498 -0.1748
H20 -0.2666 0.1704 -0.0718
H21 0.0044 0.1770 -0.1464
H22 0.2148 -0.2040 0.0855
H23 0.2958 -0.0474 0.0884

Bonds of each atom but hydrogen, with their lengths:
C1: C2 0.1330, H15 0.1081, H16 0.1081
C2: C1 0.1330, C3 0.1493, H17 0.1084
C3: C2 0.1493, C4 0.1516, O6 0.1456, H18 0.1088
C4: C3 0.1516, O5 0.1409, H19 0.1094, H20 0.1088
O5: C4 0.1409, H21 0.0960
O6: C3 0.1456, C7 0.1332
C7: O6 0.1332, O8 0.1201, C9 0.1518
O8: C7 0.1201
C9: C7 0.1518, O10 0.1423, H22 0.1088, H23 0.1087
O10: C9 0.1423, C11 0.1339
C11: O10 0.1339, F12 0.1336, F13 0.1316, F14 0.1344
F12: C11 0.1336
F13: C11 0.1316
F14: C11 0.1344

Double bonds: C1=C2, C7=O8

SMILES: C=C[C@H](CO)OC(=O)COC(F)(F)F

atom x y z
N1 -0.1315 -0.2237 -0.2572
C2 -0.1693 -0.1600 -0.1683
C3 -0.2114 -0.0809 -0.0526
C4 -0.1500 -0.1333 0.0777
C5 0.0020 -0.1391 0.0705
Br6 0.0679 -0.2074 0.2422
C7 0.0657 -0.0075 0.0374
C8 0.0506 0.1033 0.1209
C9 0.1041 0.2263 0.0859
C10 0.1730 0.2368 -0.0339
F11 0.2248 0.3557 -0.0682
C12 0.1904 0.1293 -0.1187
C13 0.1359 0.0066 -0.0821
H14 -0.1816 0.0226 -0.0699
H15 -0.3202 -0.0836 -0.0464
H16 -0.1886 -0.2327 0.0998
H17 -0.1803 -0.0672 0.1589
H18 0.0331 -0.2143 -0.0015
H19 -0.0015 0.0928 0.2152
H20 0.0937 0.3130 0.1494
H21 0.2451 0.1418 -0.2109
H22 0.1475 -0.0786 -0.1479

Bonds of each atom but hydrogen, with their lengths:
N1: C2 0.1157
C2: N1 0.1157, C3 0.1463
C3: C2 0.1463, C4 0.1533, H14 0.1091, H15 0.1090
C4: C3 0.1533, C5 0.1523, H16 0.1089, H17 0.1090
C5: C4 0.1523, Br6 0.1962, C7 0.1499, H18 0.1087
Br6: C5 0.1962
C7: C5 0.1499, C8 0.1396, C13 0.1393
C8: C7 0.1396, C9 0.1386, H19 0.1082
C9: C8 0.1386, C10 0.1386, H20 0.1080
C10: C9 0.1386, F11 0.1342, C12 0.1380
F11: C10 0.1342
C12: C10 0.1380, C13 0.1392, H21 0.1079
C13: C7 0.1393, C12 0.1392, H22 0.1083

Triple bond: N1#C2
Aromatic bonds: C7:C8, C7:C13, C8:C9, C9:C10, C10:C12, C12:C13

SMILES: N#CCC[C@H](Br)c1ccc(F)cc1